Geometry, computed (gas phase, Å, at the energy minimum)

32
C10H14BN3O3S
C -2.1700 -0.0503 4.0321
C 0.2178 0.9346 -1.5915
H -2.2878 -0.7596 4.8384
O 2.6387 1.2050 -1.3785
H -4.2515 0.5162 3.9515
C -0.1310 0.4855 -0.1778
H -3.8819 2.1353 2.1066
C -3.2633 0.6557 3.5405
N 0.4751 1.4102 1.9357
O 1.3775 -1.7816 -4.4658
H 2.4239 -1.0725 0.0273
H 2.2449 -1.3979 -4.5895
H 1.6930 0.8655 -3.1187
C 1.8290 -0.9948 -2.0567
H -0.5343 0.5262 -2.2688
H -0.0297 -0.3116 3.8374
H -0.5389 -2.1756 -2.0234
C -3.0589 1.5597 2.5084
S 0.0376 -1.2989 0.0757
H 1.8507 -2.6150 -0.6006
C 1.6945 -1.5372 -0.6352
C 1.6090 0.5309 -2.0820
N -1.8651 1.7798 1.9442
H 0.1407 2.0232 -1.6288
N 0.8021 1.1632 0.7655
O -0.2608 -2.2927 -2.9391
H -1.1670 0.7191 0.0516
B 0.9488 -1.7245 -3.1710
C -0.8391 1.0941 2.4334
H 2.3343 1.3503 -0.4727
H 2.8822 -1.1260 -2.3307
C -0.9207 0.1837 3.4824
SMILES: OB(O)[C@@H]1CS[C@@H](/N=N\c2ccccn2)C[C@H]1O

34
C16H14N2OS
C -0.9411 3.0149 -0.1773
C -0.0203 -1.7342 1.0962
H 2.8182 3.1037 -1.0208
C -0.4186 -1.0901 -1.2269
H -1.0213 -0.4810 -3.0477
C 0.6474 -5.3428 0.0954
H -0.5285 4.6347 1.1670
H -0.2236 -2.6724 -2.6852
C -0.1121 0.0341 2.9684
H 0.8755 -6.3987 0.1078
H 1.8879 4.6987 0.6269
H -2.1990 0.9305 -1.1153
N -0.6911 -0.1056 -2.1756
C -0.1152 3.9456 0.4439
N 0.3887 -4.7000 -0.9986
C -0.1756 -2.3977 -1.6397
C 0.2150 -3.0451 0.6709
H 0.5981 0.6905 2.4650
H -1.9953 2.9807 0.0701
C 0.1365 -3.3718 -0.6939
H -1.7498 1.5736 -2.6893
C 0.9347 2.1571 -1.4084
H -0.5127 0.2416 0.4607
H -1.1138 0.3748 2.7064
S 0.6195 -4.4514 1.5844
C 1.2417 3.9815 0.1409
C 0.0906 -1.3952 2.5373
H 0.0253 0.0957 4.0430
C 1.7631 3.0850 -0.7860
C -0.3412 -0.7745 0.1413
C -0.4245 2.1168 -1.1091
C -1.3483 1.1232 -1.7807
O 0.3509 -2.2684 3.3452
H 1.3386 1.4461 -2.1159
SMILES: CC(=O)c1cc(NCc2ccccc2)cc2ncsc12

19
C4H8FNO4S
H -1.4095 0.1996 -2.0339
O -1.9091 0.0403 0.7500
C -1.6974 1.1527 -1.6018
H 0.7185 2.1317 1.7576
C 0.7874 -0.5365 -0.2457
S -1.2807 1.1617 0.1111
N 1.0249 1.2047 1.4901
H -1.1930 1.9810 -2.0909
O 1.0415 -1.3419 0.8014
F 2.4914 -2.9106 0.0790
C 1.2110 -2.7032 0.4886
H 0.9616 1.5515 -0.5660
O 0.7131 -0.8993 -1.3877
H -2.7760 1.2899 -1.6360
H 0.5384 -2.9957 -0.3114
O -1.4831 2.4867 0.6240
C 0.5330 0.8892 0.1852
H 0.6830 0.5418 2.1732
H 1.0449 -3.2437 1.4133
SMILES: CS(=O)(=O)[C@@H](N)C(=O)OCF